# Reaction enthalpies from bond strengths, computed (isolated molecules, 298.15 K, bond dissociation enthalpies in kJ/mol, ±2 kJ/mol)

CC=CCOC(C)=O + hydrogen peroxide (OO) → acetic acid (CC(=O)O) + CC=CCOO: ΔH -16.8 kJ/mol
  broken: C-O in CC=CCOC(C)=O 418.9, O-O in hydrogen peroxide (OO) 209.5
  formed: C-O in acetic acid (CC(=O)O) 457.5, O-O in CC=CCOO 187.7

CC=CCS + chlorine (ClCl) → hydrogen chloride (Cl) + CC=CC(S)Cl: ΔH -115.0 kJ/mol
  broken: H-C in CC=CCS 344.8, Cl-Cl in chlorine (ClCl) 242.0
  formed: H-Cl in hydrogen chloride (Cl) 431.1, C-Cl in CC=CC(S)Cl 270.7